Computed reaction thermochemistry (gas phase, 298.15 K, from a machine-learned potential, ±0.5 kcal/mol)

reaction	type	ΔH (kcal/mol)
O=CCOCC1CC1 + hydrogen, [H][H] -> CC(C)COCC=O	opening of the three-membered ring with hydrogen	-38.2
O=CCOCC1CC1 + methanol, CO -> COC(O)COCC1CC1	addition of methanol to the carbonyl group	-14.3
O=C1OC(O)CC1Cl -> O=C1OC=CC1Cl + water, O	loss of water	18.4
O=C1OC(O)CC1Cl + water, O -> O=C1OC(O)CC1O + hydrogen chloride, Cl	exchange of chlorine for hydroxyl	1.2